## Heats of reaction (computed, gas phase, 298.15 K, ±0.7 kcal/mol)

{"reaction": "C=Cc1cccnc1C1CC1 + water, O -> OCCc1cccnc1C1CC1", "delta_h_kcal_per_mol": -8.2}
{"reaction": "C=Cc1cccnc1C1CC1 + methane, C -> ethylene, C=C + Cc1cccnc1C1CC1", "delta_h_kcal_per_mol": 5.7}
{"reaction": "C=Cc1cccnc1C1CC1 + chlorine, ClCl -> C=Cc1cccnc1C1(Cl)CC1 + hydrogen chloride, Cl", "delta_h_kcal_per_mol": -27.0}
{"reaction": "C=Cc1cccnc1C1CC1 + hydrogen chloride, Cl -> CC(Cl)c1cccnc1C1CC1", "delta_h_kcal_per_mol": -14.1}
{"reaction": "C=Cc1cccnc1C=C + water, O -> C=Cc1cccnc1CCO", "delta_h_kcal_per_mol": -10.2}
{"reaction": "C=Cc1cccnc1C=C + methane, C -> ethylene, C=C + C=Cc1cccnc1C", "delta_h_kcal_per_mol": 5.8}
{"reaction": "C=Cc1cccnc1C=C + chlorine, ClCl -> C=Cc1nccc(Cl)c1C=C + hydrogen chloride, Cl", "delta_h_kcal_per_mol": -28.0}
{"reaction": "C=Cc1cccnc1C=C + 1,3-butadiene, C=CC=C -> C=Cc1cccnc1C1CC=CCC1", "delta_h_kcal_per_mol": -38.1}
{"reaction": "C=Cc1cccnc1CN + water, O -> CC(O)c1cccnc1CN", "delta_h_kcal_per_mol": -11.4}
{"reaction": "C=Cc1cccnc1CN + water, O -> NCc1ncccc1CCO", "delta_h_kcal_per_mol": -7.8}
{"reaction": "C=Cc1cccnc1CN + methane, C -> ethylene, C=C + Cc1cccnc1CN", "delta_h_kcal_per_mol": 5.7}
{"reaction": "C=Cc1cccnc1CN + nitric acid, O[N+](=O)[O-] -> C=Cc1ccc([N+](=O)[O-])nc1CN + water, O", "delta_h_kcal_per_mol": -29.6}
{"reaction": "C=Cc1cccnc1Cl + hydrogen, [H][H] -> CCc1cccnc1Cl", "delta_h_kcal_per_mol": -29.6}
{"reaction": "C=Cc1cccnc1Cl + nitric acid, O[N+](=O)[O-] -> C=Cc1cc([N+](=O)[O-])cnc1Cl + water, O", "delta_h_kcal_per_mol": -27.5}
{"reaction": "C=Cc1cccnc1Cl + 1,3-butadiene, C=CC=C -> Clc1ncccc1C1CC=CCC1", "delta_h_kcal_per_mol": -38.4}
{"reaction": "C=Cc1cccnc1Cl + hydrogen bromide, Br -> Clc1ncccc1CCBr", "delta_h_kcal_per_mol": -16.4}
{"reaction": "C=Cc1cccnc1NC(C)=O + hydrogen, [H][H] -> CCc1cccnc1NC(C)=O", "delta_h_kcal_per_mol": -28.9}
{"reaction": "C=Cc1cccnc1NC(C)=O + bromine, BrBr -> CC(=O)Nc1ncccc1C(Br)CBr", "delta_h_kcal_per_mol": -27.2}
{"reaction": "C=Cc1cccnc1NC(C)=O + water, O -> C=Cc1cccnc1N + acetic acid, CC(=O)O", "delta_h_kcal_per_mol": -2.5}
{"reaction": "C=Cc1cccnc1NC(C)=O + hydrogen bromide, Br -> CC(=O)Nc1ncccc1C(C)Br", "delta_h_kcal_per_mol": -18.1}
{"reaction": "C=Cc1cccnc1OC(C)=O + hydrogen chloride, Cl -> CC(=O)Oc1ncccc1CCCl", "delta_h_kcal_per_mol": -13.9}
{"reaction": "C=Cc1cccnc1OC(C)=O + hydrogen, [H][H] -> CCc1cccnc1OC(C)=O", "delta_h_kcal_per_mol": -29.5}
{"reaction": "C=Cc1cccnc1OC(C)=O + methane, C -> C=Cc1cccnc1OC=O + ethane, CC", "delta_h_kcal_per_mol": 9.7}
{"reaction": "C=Cc1cccnc1OC(C)=O + chlorine, ClCl -> C=Cc1ccc(Cl)nc1OC(C)=O + hydrogen chloride, Cl", "delta_h_kcal_per_mol": -30.2}